# Conformers of O=CN(CCC(=O)O)Cc1ccc([N+](=O)[O-])cc1, calculated (gas phase, atoms numbered as in the SMILES, hydrogens last, machine-learned potential, ±0.4 kJ/mol)

| conformer | shape | relative energy (kJ/mol) |
| --- | --- | --- |
| 1 | O1-C2-N3-C4 2°; C2-N3-C4-C5 -77°; N3-C4-C5-C6 -71°; C4-C5-C6-O7 -10°; C5-C6-O8-H24 178° | 0.0 |
| 2 | O1-C2-N3-C4 2°; C2-N3-C4-C5 -78°; N3-C4-C5-C6 -71°; C4-C5-C6-O7 -9°; C5-C6-O8-H24 179° | 0.1 |
| 3 | O1-C2-N3-C4 178°; C2-N3-C4-C5 -112°; N3-C4-C5-C6 61°; C4-C5-C6-O7 22°; C5-C6-O8-H24 -179° | 0.6 |
| 4 | O1-C2-N3-C4 173°; C2-N3-C4-C5 110°; N3-C4-C5-C6 -69°; C4-C5-C6-O7 -21°; C5-C6-O8-H24 178° | 4.3 |
| 5 | O1-C2-N3-C4 -1°; C2-N3-C4-C5 77°; N3-C4-C5-C6 176°; C4-C5-C6-O7 -7°; C5-C6-O8-H24 179° | 9.2 |